# Conformers (computed, isolated molecules, atoms numbered as in the SMILES, hydrogens last, ±0.1 kcal/mol)

## C#C[C@H]1CCC[C@H](OC(C)=O)O1

conformer	shape	ΔE (kcal/mol)
1	C6-C7-O8-C9 156°; C7-O8-C9-C10 175°; C2 on C3 axial; O8 on C7 equatorial	0.00
2	C6-C7-O8-C9 85°; C7-O8-C9-C10 178°; C2 on C3 axial; O8 on C7 equatorial	0.59
3	C6-C7-O8-C9 -62°; C7-O8-C9-C10 -177°; C2 on C3 axial; O8 on C7 equatorial	3.23
4	C6-C7-O8-C9 81°; C7-O8-C9-C10 178°	3.48
5	C6-C7-O8-C9 166°; C7-O8-C9-C10 -8°; C2 on C3 axial; O8 on C7 equatorial	4.13

## C#C[C@H]1CCC[C@H](S(C)(=O)=O)O1

conformer	shape	ΔE (kcal/mol)
1	C6-C7-S8-C9 -174°; C2 on C3 axial; S8 on C7 equatorial	0.00
2	C6-C7-S8-C9 177°; C2 on C3 equatorial; S8 on C7 axial	0.21
3	C6-C7-S8-C9 -73°; C2 on C3 axial; S8 on C7 equatorial	1.38
4	C6-C7-S8-C9 -179°	2.99
5	C6-C7-S8-C9 -173°	4.75

## C#C[C@H]1CCC[C@@H](S(C)(=O)=O)O1

conformer	shape	ΔE (kcal/mol)
1	C6-C7-S8-C9 172°; C2 on C3 equatorial; S8 on C7 equatorial	0.00
2	C6-C7-S8-C9 75°; C2 on C3 equatorial; S8 on C7 equatorial	0.86
3	C6-C7-S8-C9 166°; C2 on C3 axial; S8 on C7 axial	2.26
4	C6-C7-S8-C9 179°	3.89
5	C6-C7-S8-C9 171°	4.37

## C#C[C@H]1CCC[C@@H](SC)O1

conformer	shape	ΔE (kcal/mol)
1	C6-C7-S8-C9 -175°; C2 on C3 equatorial; S8 on C7 equatorial	0.00
2	C6-C7-S8-C9 63°; C2 on C3 equatorial; S8 on C7 equatorial	1.00
3	C6-C7-S8-C9 -74°; C2 on C3 equatorial; S8 on C7 equatorial	3.20
4	C6-C7-S8-C9 -178°	4.98
5	C6-C7-S8-C9 -173°	5.14

## C=C[C@H]1CCC[C@@H](C(=O)O)O1

conformer	shape	ΔE (kcal/mol)
1	C1-C2-C3-C4 117°; C6-C7-C8-O9 -55°; C7-C8-O10-H23 0°; C2 on C3 equatorial; C8 on C7 equatorial; hydrogen bond O10-H···O11 1.88 Å	0.00
2	C1-C2-C3-C4 -117°; C6-C7-C8-O9 -55°; C7-C8-O10-H23 0°; C2 on C3 equatorial; C8 on C7 equatorial; hydrogen bond O10-H···O11 1.89 Å	0.25
3	C1-C2-C3-C4 8°; C6-C7-C8-O9 -59°; C7-C8-O10-H23 1°; C2 on C3 equatorial; C8 on C7 equatorial; hydrogen bond O10-H···O11 1.89 Å	0.54
4	C1-C2-C3-C4 -120°; C6-C7-C8-O9 111°; C7-C8-O10-H23 179°; C2 on C3 equatorial; C8 on C7 equatorial	2.06
5	C1-C2-C3-C4 -119°; C6-C7-C8-O9 -79°; C7-C8-O10-H23 -178°; C2 on C3 equatorial; C8 on C7 equatorial	2.14

## C=C[C@H]1CCC[C@H](C(F)(F)F)O1

conformer	shape	ΔE (kcal/mol)
1	C1-C2-C3-C4 -119°; C6-C7-C8-F9 -57°; C2 on C3 equatorial; C8 on C7 axial	0.00
2	C1-C2-C3-C4 11°; C6-C7-C8-F9 -58°; C2 on C3 equatorial; C8 on C7 axial	0.65
3	C1-C2-C3-C4 -130°; C6-C7-C8-F9 -63°	2.34
4	C1-C2-C3-C4 113°; C6-C7-C8-F9 176°	2.45
5	C1-C2-C3-C4 14°; C6-C7-C8-F9 -63°	2.96